Calculated interaction energies of FC1=NCCO1 and c1ccoc1 (furan), C···O (isolated molecules, molecules kept rigid in the shapes that they have in contact, zero with the same shapes far apart, ±0.004 eV)

distance (Å): interaction energy (eV)
2.72: -0.094
2.92: -0.174
3.12: -0.193
3.32: -0.182
3.52: -0.161
3.82: -0.125
4.12: -0.094
4.62: -0.058
5.12: -0.036
6.12: -0.016
7.12: -0.008
9.12: -0.003